Calculated acidities (isolated molecules, 298.15 K, ±0.02 eV):

**CC(=O)c1nc(CO)c[nH]1**

ion formed: atom | deprotonation enthalpy (eV)
CC(=O)c1nc(CO)c[n-]1: N | 14.585
[CH2-]C(=O)c1nc(CO)c[nH]1: C | 15.360
CC(=O)c1nc(C[O-])c[nH]1: O | 15.966

**CC(=O)c1nc(Cc2ccccc2)c[nH]1**

CC(=O)c1nc(Cc2ccccc2)c[n-]1: N | 14.751
[CH2-]C(=O)c1nc(Cc2ccccc2)c[nH]1: C | 15.498

**CC(=O)c1nc(Cl)c[nH]1**

CC(=O)c1nc(Cl)c[n-]1: N | 14.472
[CH2-]C(=O)c1nc(Cl)c[nH]1: C | 15.307

**CC(=O)c1nc(F)c[nH]1**

CC(=O)c1nc(F)c[n-]1: N | 14.561
[CH2-]C(=O)c1nc(F)c[nH]1: C | 15.357

**CC(=O)c1nc(N(C)C)c[nH]1**

CC(=O)c1nc(N(C)C)c[n-]1: N | 14.853
[CH2-]C(=O)c1nc(N(C)C)c[nH]1: C | 15.578

**CC(=O)c1nc(O)c[nH]1**

[CH2-]C(=O)c1nc(O)c[nH]1: C | 15.478

**CC(=O)c1nc([N+](=O)[O-])c[nH]1**

CC(=O)c1nc([N+](=O)[O-])c[n-]1: N | 14.005
[CH2-]C(=O)c1nc([N+](=O)[O-])c[nH]1: C | 14.970

**CC(=O)c1ncc[nH]1**

CC(=O)c1ncc[n-]1: N | 14.852
[CH2-]C(=O)c1ncc[nH]1: C | 15.561

**CC(C)(C)c1c[nH]c(Br)n1**

CC(C)(C)c1c[n-]c(Br)n1: N | 14.654

**CC(C)(C)c1c[nH]c(C#N)n1**

CC(C)(C)c1c[n-]c(C#N)n1: N | 14.298

**CC(C)(C)c1c[nH]c(C(=O)O)n1**

CC(C)(C)c1c[n-]c(C(=O)O)n1: N | 14.510
CC(C)(C)c1c[nH]c(C(=O)[O-])n1: O | 14.647

**CC(C)(C)c1c[nH]c(C(C)(C)C)n1**

CC(C)(C)c1c[n-]c(C(C)(C)C)n1: N | 15.076